Calculated positions (Å) and forces (eV/Å, ±0.009), distorted molecules. Atoms in the order of the SMILES, hydrogens last

OCC/C(Cc1ccccc1)=N\O

Energy above the relaxed shape: 0.592 eV

atom	x (Å)	y (Å)	z (Å)	Fx (eV/Å)	Fy (eV/Å)	Fz (eV/Å)
O1	0.052	3.855	0.853	0.947	-0.911	0.671
C2	-0.077	2.990	-0.280	0.077	3.231	-1.250
C3	0.607	1.712	-0.139	2.161	-2.146	-0.685
C4	0.080	0.915	1.005	0.835	-0.026	3.364
C5	-1.062	-0.029	0.830	0.631	0.667	-1.680
C6	-0.646	-1.169	-0.054	0.167	-1.204	-0.504
C7	0.430	-2.031	0.308	-1.453	0.501	-0.829
C8	0.768	-3.112	-0.483	0.685	0.317	0.413
C9	0.097	-3.334	-1.693	0.955	-1.403	0.433
C10	-0.949	-2.576	-2.075	-1.482	2.623	1.217
C11	-1.335	-1.455	-1.220	0.549	-1.139	-1.326
N12	0.545	0.990	2.256	-0.991	-0.251	-3.284
O13	1.646	1.881	2.309	-0.236	-0.091	0.328
H14	0.737	3.460	1.455	-0.930	0.575	-0.822
H15	-1.145	2.915	-0.472	-0.101	-0.330	-0.017
H16	0.365	3.544	-1.185	-0.589	-0.780	1.084
H17	0.494	1.109	-1.086	-0.017	0.561	0.901
H18	1.734	1.858	-0.012	-1.515	-0.078	-0.101
H19	-1.430	-0.368	1.745	-0.316	-0.537	1.647
H20	-1.875	0.507	0.356	-0.229	0.116	-0.237
H21	0.887	-1.802	1.228	0.848	-0.057	0.936
H22	1.607	-3.746	-0.162	-0.528	0.206	-0.318
H23	0.381	-4.192	-2.277	0.107	-0.098	-0.197
H24	-1.517	-2.768	-2.971	0.072	-0.016	-0.061
H25	-2.136	-0.806	-1.547	-0.131	-0.053	0.059
H26	1.796	1.819	3.250	0.483	0.324	0.259

CS[C@@H]1C=C(OC(F)(F)F)C1

Energy above the relaxed shape: 4.963 eV

atom	x (Å)	y (Å)	z (Å)	Fx (eV/Å)	Fy (eV/Å)	Fz (eV/Å)
C1	-0.194	-2.314	0.868	3.210	-9.382	-3.520
S2	1.497	-2.058	0.976	2.186	0.011	0.073
C3	1.707	-0.471	0.219	-4.410	1.860	-0.928
C4	0.431	0.613	0.610	5.730	-1.347	12.151
C5	0.077	0.665	-0.547	-2.399	1.222	-9.883
O6	-0.840	1.446	-1.221	-0.614	-0.057	1.964
C7	-1.622	2.302	-0.373	0.353	-3.266	-4.591
F8	-0.942	3.260	0.059	1.797	1.815	2.986
F9	-2.341	2.866	-1.347	-2.308	-0.361	1.011
F10	-2.247	1.559	0.582	0.272	1.872	-1.333
C11	0.984	-0.244	-1.335	1.616	4.877	7.522
H12	-0.293	-3.631	1.286	0.093	4.139	-1.200
H13	-0.655	-2.298	-0.089	0.138	-0.302	-1.257
H14	-0.734	-1.779	1.385	-5.102	5.245	5.952
H15	2.688	-0.059	0.342	0.410	0.097	0.022
H16	0.288	1.060	1.763	-0.087	-1.113	-3.728
H17	1.705	0.020	-1.957	2.683	2.183	-2.903
H18	0.657	-1.079	-1.577	-3.568	-7.493	-2.336

COCC(=N)OC

Energy above the relaxed shape: 7.989 eV

atom	x (Å)	y (Å)	z (Å)	Fx (eV/Å)	Fy (eV/Å)	Fz (eV/Å)
C1	-2.645	-1.193	-0.339	2.598	-6.074	9.019
O2	-1.700	-0.457	0.485	2.693	-0.165	-4.654
C3	-0.454	-0.233	-0.652	5.222	-11.132	14.039
C4	0.657	0.217	0.368	-0.444	-0.322	-10.251
N5	0.461	0.837	1.351	1.752	2.016	5.323
O6	1.885	0.390	-0.604	-3.583	1.177	3.877
C7	2.689	1.343	0.171	9.884	-17.430	-6.360
H8	-2.942	-0.696	-1.076	-2.365	3.814	-6.415
H9	-3.387	-1.275	0.463	-0.848	-0.292	-0.876
H10	-2.314	-2.336	-0.517	-0.437	2.707	-0.142
H11	-0.826	0.181	-1.357	-3.864	5.735	-8.646
H12	0.015	-1.440	-0.830	-2.019	3.393	-0.286
H13	-0.313	0.645	1.947	-0.956	0.056	-0.241
H14	3.617	1.367	-0.840	-2.097	0.585	3.326
H15	3.161	0.526	0.888	-0.691	3.204	-0.408
H16	2.420	2.164	0.290	-4.845	12.728	2.696

CC[C@@H](CN)Cc1ccc(C#N)cc1

Energy above the relaxed shape: 0.292 eV

atom	x (Å)	y (Å)	z (Å)	Fx (eV/Å)	Fy (eV/Å)	Fz (eV/Å)
C1	0.669	0.724	-3.747	0.012	0.008	-0.033
C2	-0.015	1.279	-2.505	-0.080	0.020	0.101
C3	0.013	0.340	-1.298	-0.167	-0.804	-0.504
C4	1.432	-0.060	-0.900	-0.005	0.050	0.093
N5	2.222	1.107	-0.504	-0.029	0.022	-0.031
C6	-0.798	0.897	-0.158	2.752	4.027	1.164
C7	-0.865	0.091	1.067	-0.522	-1.057	0.239
C8	0.003	0.228	2.152	0.061	0.153	-0.154
C9	-0.075	-0.626	3.242	-0.053	0.003	-0.030
C10	-1.036	-1.639	3.260	-0.018	-0.003	-0.039
C11	-1.119	-2.530	4.379	0.009	0.033	-0.045
N12	-1.183	-3.255	5.280	-0.008	-0.035	0.052
C13	-1.914	-1.787	2.184	-0.030	-0.031	0.046
C14	-1.823	-0.926	1.101	0.005	-0.166	0.319
H15	0.261	-0.251	-4.015	0.000	0.001	0.005
H16	0.527	1.390	-4.598	0.003	-0.018	0.037
H17	1.743	0.603	-3.602	-0.010	0.000	0.004
H18	0.435	2.234	-2.225	0.003	0.016	0.018
H19	-1.059	1.500	-2.738	0.001	0.004	-0.005
H20	-0.507	-0.584	-1.575	0.186	-0.173	-0.293
H21	1.884	-0.631	-1.718	-0.031	0.017	0.002
H22	1.383	-0.730	-0.041	-0.001	-0.007	-0.001
H23	3.106	0.812	-0.113	0.025	-0.018	0.011
H24	2.444	1.675	-1.312	-0.006	-0.008	0.020
H25	-1.744	1.264	-0.479	-0.970	-0.146	-0.351
H26	-0.228	1.904	0.152	-1.121	-1.866	-0.612
H27	0.753	1.008	2.127	-0.007	-0.004	-0.008
H28	0.599	-0.515	4.079	0.009	0.008	0.002
H29	-2.657	-2.570	2.205	-0.018	-0.022	0.012
H30	-2.507	-1.040	0.271	0.008	-0.004	-0.016

C=C(C)[C@@](O)(C#N)CP(C)C

Energy above the relaxed shape: 11.228 eV

atom	x (Å)	y (Å)	z (Å)	Fx (eV/Å)	Fy (eV/Å)	Fz (eV/Å)
C1	-0.920	0.580	3.217	-5.449	7.073	-21.371
C2	-0.161	0.530	2.152	4.369	-2.598	1.599
C3	1.365	-0.076	2.695	-3.572	10.768	-7.451
C4	-0.373	0.814	0.617	-2.013	2.156	1.942
O5	-1.784	1.356	0.593	1.527	-1.552	-3.919
C6	0.472	2.005	0.146	-3.025	-4.413	1.982
N7	1.377	2.629	-0.089	3.155	2.880	-1.137
C8	-0.123	-0.447	-0.323	-5.635	0.320	6.984
P9	-0.767	-0.088	-1.824	2.415	-1.977	-5.745
C10	1.044	-0.057	-2.574	-14.202	16.574	-9.981
C11	-0.859	-1.848	-2.443	2.267	1.976	-4.051
H12	-2.102	1.076	2.772	3.095	-1.351	1.703
H13	-1.008	0.401	4.026	-0.447	-4.424	18.220
H14	1.857	0.936	2.285	0.378	-2.835	0.291
H15	1.477	0.043	3.613	0.277	0.313	8.189
H16	1.486	-0.901	2.276	1.958	-6.904	-3.542
H17	-1.938	1.297	-0.454	-0.125	0.457	3.109
H18	-0.900	-1.217	0.228	1.652	1.566	-1.253
H19	0.760	-0.746	0.022	4.117	-1.587	0.074
H20	1.148	0.248	-3.816	-0.548	-1.676	3.413
H21	1.665	-0.513	-2.262	13.560	-11.681	6.998
H22	1.348	1.021	-2.251	-0.270	-1.469	-0.247
H23	0.020	-2.484	-2.274	-0.243	0.510	0.134
H24	-1.692	-2.323	-2.260	-4.405	-2.638	2.215
H25	-1.074	-1.842	-3.608	1.166	0.510	1.846

OCCc1ccnc([C@@H]2CO2)n1

Energy above the relaxed shape: 1.603 eV

atom	x (Å)	y (Å)	z (Å)	Fx (eV/Å)	Fy (eV/Å)	Fz (eV/Å)
O1	0.550	-0.804	-2.546	0.019	-0.246	0.017
C2	-0.800	-0.410	-2.510	-0.716	-2.366	-2.130
C3	-0.983	0.862	-1.802	-2.371	-0.323	1.660
C4	-0.767	0.695	-0.285	-4.763	1.955	-3.484
C5	-1.780	1.255	0.483	2.184	0.272	4.701
C6	-1.454	1.131	1.930	-4.839	1.347	-1.268
N7	-0.538	0.357	2.370	3.706	-0.885	0.106
C8	0.361	-0.084	1.438	0.215	-2.288	0.815
C9	1.539	-0.986	1.920	-2.385	1.958	-0.372
C10	2.815	-0.896	1.204	-3.730	-1.243	0.755
O11	1.882	-2.010	1.053	0.577	-0.161	-0.334
N12	0.210	-0.027	0.123	2.345	-0.349	1.641
H13	0.788	-0.910	-1.622	0.354	-0.071	0.210
H14	-1.475	-1.263	-2.143	0.852	1.180	0.132
H15	-1.112	-0.358	-3.582	0.257	0.391	0.711
H16	-0.289	1.577	-2.080	1.397	1.364	-1.115
H17	-2.026	1.253	-2.033	1.231	-0.318	0.582
H18	-2.602	1.908	0.244	0.082	-0.194	-0.695
H19	-2.173	1.532	2.771	1.290	-0.524	-1.925
H20	1.387	-1.198	2.960	0.559	-0.292	0.464
H21	2.820	-0.269	0.402	0.446	1.506	-2.011
H22	3.598	-1.132	1.775	3.288	-0.713	1.538